## Isomers, computed (gas phase, 298.15 K, ±0.9 kJ/mol)

### C16H22O

isomer,ΔH relative to the lowest isomer listed (kJ/mol)
Cc1ccc([C@H]2CC[C@@H](C(C)(C)C)C2=O)cc1,0.0
Cc1ccc([C@H]2CC[C@H](C(C)(C)C)C2=O)cc1,0.2

### C8H11F2N

isomer,ΔH relative to the lowest isomer listed (kJ/mol)
N#C[C@@H]1CC[C@@H](C(F)F)CC1,2.4
N#C[C@@H]1CC[C@H](C(F)F)CC1,0.0

### C11H14N2O

isomer,ΔH relative to the lowest isomer listed (kJ/mol)
C=C[C@H](N)N/C=C\Oc1ccccc1,0.0
C=C[C@H](N)N/C=C/Oc1ccccc1,10.6

### C8H14O2S

isomer,ΔH relative to the lowest isomer listed (kJ/mol)
C=C[C@H](OC/C=C/C)[S@@](C)=O,0.0
C=C[C@H](OC/C=C/C)[S@](C)=O,2.0
C=C[C@H](OC/C=C\C)[S@](C)=O,6.1
C=C[C@H](OC/C=C\C)[S@@](C)=O,3.2